Conformers, computed (gas phase, atoms numbered as in the SMILES, hydrogens last, machine-learned potential, ±0.4 kJ/mol)

C=C[C@H](CO)OC(=O)CB(O)O

conformer: shape | ΔE (kJ/mol)
- 1: C1-C2-C3-C4 -110°; C2-C3-C4-O5 -169°; C3-C4-O5-H19 -47°; C2-C3-O6-C7 -154°; C3-O6-C7-O8 7°; hydrogen bond O5-H···O8 2.21 Å; hydrogen bond O11-H···O5 1.85 Å | 0.0
- 2: C1-C2-C3-C4 -112°; C2-C3-C4-O5 -169°; C3-C4-O5-H19 -48°; C2-C3-O6-C7 -153°; C3-O6-C7-O8 7°; hydrogen bond O5-H···O8 2.22 Å; hydrogen bond O11-H···O5 1.88 Å | 12.3
- 3: C1-C2-C3-C4 -117°; C2-C3-C4-O5 64°; C3-C4-O5-H19 175°; C2-C3-O6-C7 -152°; C3-O6-C7-O8 0°; hydrogen bond O11-H···O8 1.93 Å | 17.8

C=C[C@H](CO)OC(=O)CBr

- 1: C1-C2-C3-C4 -111°; C2-C3-C4-O5 -171°; C3-C4-O5-H17 -42°; C2-C3-O6-C7 -149°; C3-O6-C7-O8 -2°; hydrogen bond O5-H···O8 2.23 Å | 0.0
- 2: C1-C2-C3-C4 -111°; C2-C3-C4-O5 66°; C3-C4-O5-H17 -56°; C2-C3-O6-C7 -82°; C3-O6-C7-O8 -7° | 2.1
- 3: C1-C2-C3-C4 -118°; C2-C3-C4-O5 143°; C3-C4-O5-H17 53°; C2-C3-O6-C7 -170°; C3-O6-C7-O8 0°; hydrogen bond O5-H···O8 1.96 Å | 2.7
- 4: C1-C2-C3-C4 119°; C2-C3-C4-O5 -175°; C3-C4-O5-H17 -44°; C2-C3-O6-C7 -148°; C3-O6-C7-O8 3°; hydrogen bond O5-H···O8 2.30 Å | 3.3
- 5: C1-C2-C3-C4 -123°; C2-C3-C4-O5 -33°; C3-C4-O5-H17 -58°; C2-C3-O6-C7 70°; C3-O6-C7-O8 1°; hydrogen bond O5-H···O8 1.91 Å | 5.1

C=C[C@H](CO)OC(=O)CC#CC

- 1: C1-C2-C3-C4 119°; C2-C3-C4-O5 150°; C3-C4-O5-H19 42°; C2-C3-O6-C7 -163°; C3-O6-C7-O8 -6°; hydrogen bond O5-H···O8 1.92 Å | 0.0
- 2: C1-C2-C3-C4 117°; C2-C3-C4-O5 146°; C3-C4-O5-H19 47°; C2-C3-O6-C7 -166°; C3-O6-C7-O8 -5°; hydrogen bond O5-H···O8 1.92 Å | 1.2